Geometry and vibrations of CNCCC(=O)c1ccoc1OC(F)(F)F, C9H10F3NO3 (computed, isolated molecules, Å, at the energy minimum)

26
CNCCC(=O)c1ccoc1OC(F)(F)F
H 1.6820 -2.5749 -3.6727
H 0.7866 3.0710 0.5527
C -0.8983 2.1195 1.1278
H 2.0356 2.9053 2.5740
H -1.4700 2.0235 2.0533
O 0.7640 -2.7161 -1.8199
C 0.2547 -1.8169 -0.9656
H 1.3176 0.1358 -3.3415
C 1.2440 -1.9935 -2.8841
C 0.3888 -0.5405 -1.4164
H 1.6052 1.2762 2.0456
F -1.7819 -3.1625 1.4172
H 0.6647 2.0815 3.3075
C -0.0111 0.7396 -0.7986
H -0.1166 0.0831 1.2230
N 0.3037 2.8797 1.4194
H -1.5008 2.7039 0.4342
C 1.0461 -0.6740 -2.6893
H -1.6563 0.2208 0.4245
O 0.2176 1.7760 -1.3938
F -1.3779 -4.0829 -0.4829
C -0.6911 0.7206 0.5483
C 1.1974 2.2427 2.3696
O -0.2174 -2.3062 0.2084
F -2.3551 -2.1779 -0.4113
C -1.4313 -2.9341 0.1708

Harmonic vibrations (cm^-1): 24, 30, 33, 53, 71, 114, 124, 158, 172, 223, 268, 278, 314, 329, 370, 390, 458, 481, 542, 556, 568, 624, 641, 661, 712, 715, 762, 785, 811, 866, 891, 899, 914, 952, 998, 1006, 1047, 1072, 1116, 1146, 1165, 1172, 1208, 1231, 1240, 1249, 1294, 1300, 1317, 1332, 1394, 1403, 1447, 1460, 1467, 1486, 1501, 1504, 1531, 1565, 1662, 1730, 2968, 3038, 3047, 3066, 3083, 3106, 3120, 3277, 3302, 3551
Zero-point energy: 120.6 kcal/mol
Entropy at 298.15 K (vibrations below 60 cm^-1 counted as 60): 523.5 J/(mol K)
Rotational constants (GHz): 0.730, 0.359, 0.274